## Computed geometry and vibrations (gas phase, Å, at the energy minimum)

### CS(=O)(=O)O/C=C/C#N, C4H5NO3S

14
CS(=O)(=O)O/C=C/C#N C4H5NO3S
H 1.1682 2.4435 0.0606
S -1.3959 -0.7391 -0.6975
C 0.9654 1.7705 0.8799
H 0.6802 -1.8277 -0.7391
H -0.5777 -2.6573 -1.6949
C -0.1314 -1.6974 -1.4493
C 0.0760 0.7841 0.7620
N 2.2458 2.1269 3.0944
O -2.3713 -0.3976 -1.6612
C 1.6628 1.9621 2.1074
O -1.7370 -1.3128 0.5571
O -0.6019 0.6415 -0.4201
H 0.2005 -1.1864 -2.3472
H -0.1837 0.0897 1.5480

Vibrational wavenumbers, cm⁻¹: 39, 80, 98, 188, 208, 246, 310, 321, 340, 434, 498, 528, 540, 580, 766, 823, 837, 962, 986, 994, 1041, 1156, 1227, 1289, 1334, 1369, 1446, 1463, 1473, 1695, 2284, 3069, 3174, 3187, 3217, 3219
Zero-point energy: 59.2 kcal/mol
Entropy at 298.15 K (vibrations below 60 cm^-1 counted as 60): 404.7 J/(mol K)
Rotational constants (GHz): 4.060, 0.632, 0.626

### CS(=O)(=O)O/C=C\C#N, C4H5NO3S

14
CS(=O)(=O)O/C=C\C#N C4H5NO3S
S -0.1564 -0.3462 -1.5934
N -1.5621 -0.3249 3.2759
H 1.5471 -1.8810 -1.8925
C 1.0478 -1.4835 -1.0128
O -0.8009 0.1328 -0.1890
O -1.1948 -1.0446 -2.2491
C -0.4365 1.4175 1.7364
C -0.2885 1.2450 0.4216
C -1.0680 0.4526 2.5741
O 0.4920 0.7728 -2.1850
H 0.1975 1.9590 -0.2259
H 1.7544 -0.9532 -0.3811
H -0.0693 2.3249 2.1882
H 0.5378 -2.2710 -0.4673

Vibrational wavenumbers, cm⁻¹: 29, 55, 100, 198, 224, 290, 315, 326, 350, 452, 521, 533, 573, 652, 763, 792, 846, 955, 970, 988, 994, 1105, 1222, 1260, 1369, 1405, 1445, 1463, 1472, 1690, 2282, 3069, 3175, 3187, 3221, 3238
Zero-point energy: 59.4 kcal/mol
Entropy at 298.15 K (vibrations below 60 cm^-1 counted as 60): 402.6 J/(mol K)
Rotational constants (GHz): 3.055, 0.813, 0.752